## Reaction thermochemistry (calculated, gas phase, 298.15 K, ±0.8 kcal/mol)

| reaction | type | reaction enthalpy (kcal/mol) |
| --- | --- | --- |
| CC(=C=O)c1ccncc1 + ClCl (chlorine) = O=C=C(CCl)c1ccncc1 + Cl (hydrogen chloride) | chlorination of a saturated carbon | -26.8 |
| CC(=C=O)c1ccncc1 + O[N+](=O)[O-] (nitric acid) = CC(=C=O)c1ccnc([N+](=O)[O-])c1 + O (water) | nitration of the aromatic ring with nitric acid | -29.1 |
| CC(=C=O)c1ccncc1 + ClCl (chlorine) = CC(=C=O)c1ccncc1Cl + Cl (hydrogen chloride) | chlorination of the aromatic ring | -28.6 |
| CC(=C=O)c1ccncc1 + O[N+](=O)[O-] (nitric acid) = CC(=C=O)c1ccncc1[N+](=O)[O-] + O (water) | nitration of the aromatic ring with nitric acid | -26.6 |
| CC(=C=O)c1ccncc1 + C (methane) = CC=C=O + Cc1ccncc1 | exchange of groups with methane | 6.2 |
| CC(=C=O)c1ccncc1 + ClCl (chlorine) = CC(=C=O)c1ccnc(Cl)c1 + Cl (hydrogen chloride) | chlorination of the aromatic ring | -31.1 |
| CC(=C=O)c1ccncc1 + C (methane) = CC (ethane) + O=C=Cc1ccncc1 | exchange of groups with methane | 3.3 |
| CC(CN)C1CCC1 + C (methane) = CC1CCC1 (methylcyclobutane) + CCCN | exchange of groups with methane | 4.7 |
| CC(CN)C1CCC1 + C (methane) = CCC1CCC1 (ethylcyclobutane) + CCN (ethylamine) | exchange of groups with methane | 4.5 |
| CC(CN)C1CCC1 + [H][H] (hydrogen) = CCC(C)C(C)CN | opening of the four-membered ring with hydrogen | -32.6 |
| CC(CN)C1CCC1 + ClCl (chlorine) = CC(CN)C1CCC1Cl + Cl (hydrogen chloride) | chlorination of a saturated carbon | -33.3 |
| CC(CN)C1CCC1 + ClCl (chlorine) = CC(CN)C1CC(Cl)C1 + Cl (hydrogen chloride) | chlorination of a saturated carbon | -32.4 |
| CC(CN)C1CCC1 + [H][H] (hydrogen) = CCCCC(C)CN | opening of the four-membered ring with hydrogen | -32.9 |
| Cc1ccc(COCOCC(N)=O)cc1 + ClCl (chlorine) = Cc1ccc(COCOCC(N)=O)c(Cl)c1 + Cl (hydrogen chloride) | chlorination of the aromatic ring | -29.9 |
| Cc1ccc(COCOCC(N)=O)cc1 + ClCl (chlorine) = Cc1ccc(C(Cl)OCOCC(N)=O)cc1 + Cl (hydrogen chloride) | chlorination of a saturated carbon | -32.1 |
| Cc1ccc(COCOCC(N)=O)cc1 + C (methane) = CC(N)=O (acetamide) + COCOCc1ccc(C)cc1 | exchange of groups with methane | 4.9 |
| Cc1ccc(COCOCC(N)=O)cc1 + ClCl (chlorine) = NC(=O)COCOCc1ccc(CCl)cc1 + Cl (hydrogen chloride) | chlorination of a saturated carbon | -27.0 |
| Cc1ccc(COCOCC(N)=O)cc1 + O (water) = Cc1ccc(COCOCC(=O)O)cc1 + N (ammonia) | hydrolysis of the C(=O)-N bond | 3.1 |
| Cc1ccc(COCOCC(N)=O)cc1 + O[N+](=O)[O-] (nitric acid) = Cc1ccc(COCOCC(N)=O)cc1[N+](=O)[O-] + O (water) | nitration of the aromatic ring with nitric acid | -27.2 |
| Cc1ccc(COCOCC(N)=O)cc1 + C (methane) = CCOCOCc1ccc(C)cc1 + NC=O (formamide) | exchange of groups with methane | 7.7 |
| Cc1ccc(COCOCC(N)=O)cc1 + O[N+](=O)[O-] (nitric acid) = Cc1ccc(COCOCC(N)=O)c([N+](=O)[O-])c1 + O (water) | nitration of the aromatic ring with nitric acid | -29.2 |
| C#Cc1cc(S)[nH]n1 + ClCl (chlorine) = C#Cc1n[nH]c(S)c1Cl + Cl (hydrogen chloride) | chlorination of the aromatic ring | -25.5 |
| C#Cc1cc(S)[nH]n1 + O[N+](=O)[O-] (nitric acid) = C#Cc1n[nH]c(S)c1[N+](=O)[O-] + O (water) | nitration of the aromatic ring with nitric acid | -25.7 |
| C#Cc1cc(S)[nH]n1 + C (methane) = C#C (acetylene) + Cc1cc(S)[nH]n1 | exchange of groups with methane | 5.2 |
| C#Cc1cc(S)[nH]n1 + [H][H] (hydrogen) = C=Cc1cc(S)[nH]n1 | hydrogenation of the C#C bond to C=C | -43.6 |
| CSc1cc(C#CCCO)ccc1O + OO (hydrogen peroxide) = CS(=O)c1cc(C#CCCO)ccc1O + O (water) | oxidation of the sulfur atom with hydrogen peroxide | -52.0 |
| CSc1cc(C#CCCO)ccc1O = C=CC#Cc1ccc(O)c(SC)c1 + O (water) | loss of water | 8.2 |
| CSc1cc(C#CCCO)ccc1O + ClCl (chlorine) = CSc1cc(C#CCC(O)Cl)ccc1O + Cl (hydrogen chloride) | chlorination of a saturated carbon | -33.6 |
| CSc1cc(C#CCCO)ccc1O = CSc1cc(C#CCC=O)ccc1O + [H][H] (hydrogen) | loss of hydrogen from the alcohol | 19.4 |
| CSc1cc(C#CCCO)ccc1O + ClCl (chlorine) = CSc1cc(C#CCCO)cc(Cl)c1O + Cl (hydrogen chloride) | chlorination of the aromatic ring | -27.0 |
| CSc1cc(C#CCCO)ccc1O + [H][H] (hydrogen) = CSc1cc(C=CCCO)ccc1O | hydrogenation of the C#C bond to C=C | -39.0 |
| CSc1cc(C#CCCO)ccc1O + ClCl (chlorine) = CSc1cc(C#CC(Cl)CO)ccc1O + Cl (hydrogen chloride) | chlorination of a saturated carbon | -27.7 |
| CSc1cc(C#CCCO)ccc1O + O[N+](=O)[O-] (nitric acid) = CSc1cc(C#CCCO)c([N+](=O)[O-])cc1O + O (water) | nitration of the aromatic ring with nitric acid | -27.0 |
| O=C(O)CC=CC(=O)CC(=O)O + C (methane) = C=CCC(=O)O + CC(=O)CC(=O)O | exchange of groups with methane | 5.4 |
| O=C(O)CC=CC(=O)CC(=O)O + O (water) = O=C(O)CC=CC(O)(O)CC(=O)O | hydration of the carbonyl group | -5.4 |
| O=C(O)CC=CC(=O)CC(=O)O + [H][H] (hydrogen) = O=C(O)CCCC(=O)CC(=O)O | hydrogenation of the C=C bond | -29.2 |
| O=C(O)CC=CC(=O)CC(=O)O + CO (methanol) = COC(O)(C=CCC(=O)O)CC(=O)O | addition of methanol to the carbonyl group | -10.9 |
| O=C(O)CC=CC(=O)CC(=O)O + ClCl (chlorine) = O=C(O)CC(=O)C=CC(Cl)C(=O)O + Cl (hydrogen chloride) | chlorination of a saturated carbon | -22.8 |
| O=C(O)CC=CC(=O)CC(=O)O + Br (hydrogen bromide) = O=C(O)CCC(Br)C(=O)CC(=O)O | addition of hydrogen bromide to the C=C bond | -17.0 |
| O=C(O)CC=CC(=O)CC(=O)O + BrBr (bromine) = O=C(O)CC(=O)C(Br)C(Br)CC(=O)O | addition of bromine to the C=C bond | -24.4 |
| O=C(O)CC=CC(=O)CC(=O)O + C=CC=C (1,3-butadiene) = O=C(O)CC(=O)C1CC=CCC1CC(=O)O | Diels-Alder reaction with 1,3-butadiene | -39.7 |